Geometry, calculated (isolated molecules, Å, at the energy minimum):

CO[C@H]1CC[C@@H](CC(=O)O)C1, C8H14O3:

Rotational constants (GHz): 2.021, 0.609, 0.559

25
CO[C@H]1CC[C@@H](CC(=O)O)C1 C8H14O3
C -2.5728 -0.4185 -1.6672
O -1.3958 0.1250 -1.1158
C -1.4790 0.3253 0.2904
C -1.3911 -0.9911 1.0584
C 0.0724 -1.3949 0.8726
C 0.8633 -0.0650 0.8533
C 1.8803 -0.0480 -0.2753
C 2.7865 1.1493 -0.2354
O 2.8209 1.9861 0.6292
O 3.6052 1.1899 -1.3095
C -0.2067 1.0426 0.7102
H -2.4633 -0.3928 -2.7478
H -2.7358 -1.4529 -1.3544
H -3.4474 0.1743 -1.3814
H -2.3880 0.8927 0.5167
H -1.6068 -0.7902 2.1100
H -2.0975 -1.7455 0.7163
H 0.1870 -1.9048 -0.0849
H 0.4232 -2.0724 1.6492
H 1.3973 0.0699 1.7931
H 2.5197 -0.9338 -0.2434
H 1.3761 -0.0656 -1.2436
H 4.1556 1.9747 -1.1968
H -0.3713 1.5360 1.6675
H 0.0682 1.8095 -0.0116

O=C1OC[C@H]([SiH3])[C@H]1[SiH3], C4H10O2Si2:

Rotational constants (GHz): 1.813, 1.192, 0.772

18
O=C1OC[C@H]([SiH3])[C@H]1[SiH3] C4H10O2Si2
O -2.0946 0.6855 2.0917
C -1.5929 0.3424 1.0605
O -2.3039 0.2175 -0.0863
C -1.4705 -0.3056 -1.1315
C -0.0325 0.0275 -0.7294
Si 1.2428 -1.1352 -1.4643
C -0.1353 0.0048 0.8053
Si 0.9995 1.1929 1.7247
H -1.7793 0.1596 -2.0630
H -1.6444 -1.3825 -1.1916
H 0.1835 1.0491 -1.0593
H 2.6051 -0.6856 -1.1266
H 1.0885 -1.1830 -2.9318
H 1.0112 -2.4826 -0.9044
H 0.0185 -1.0060 1.2008
H 2.3911 0.8925 1.3318
H 0.6636 2.5630 1.2941
H 0.8497 1.0460 3.1794